Tautomeric equilibria (computed, gas phase, 298.15 K, ±0.7 kcal/mol)

tautomer A	tautomer B	ΔH (A to B) (kcal/mol)	ΔG (A to B) (kcal/mol)	B at equilibrium (%)
NCC(=O)C(=O)[N+](=O)[O-]	N=CC(O)C(=O)[N+](=O)[O-]	2.3	2.7	1
NCC(=O)C(=O)[N+](=O)[O-]	N=CC(O)=C(O)[N+](=O)[O-]	1.0	2.4	2
NCC(=O)C(=O)[N+](=O)[O-]	N=CC(=O)C(O)[N+](=O)[O-]	-0.1	0.7	25
NCC(=O)C(=O)[N+](=O)[O-]	NC=C(O)C(=O)[N+](=O)[O-]	-9.4	-9.3	>99
NCC(=O)C(=O)c1ccc(C(F)(F)F)cc1	N=CC(O)C(=O)c1ccc(C(F)(F)F)cc1	3.2	4.3	<1
NCC(=O)C(=O)c1ccc(C(F)(F)F)cc1	N=CC(O)=C(O)c1ccc(C(F)(F)F)cc1	1.6	3.2	<1
NCC(=O)C(=O)c1ccc(C(F)(F)F)cc1	NC=C(O)C(=O)c1ccc(C(F)(F)F)cc1	-6.9	-5.6	>99
NCC(=O)C(=O)c1ccc(C(F)(F)F)cc1	N=CC(=O)C(O)c1ccc(C(F)(F)F)cc1	5.8	6.8	<1
Nc1ccc(C(=O)C(=O)c2ccc(F)cc2)cc1	N=C1C=CC(C(=O)C(=O)c2ccc(F)cc2)C=C1	30.3	30.0	<1
Nc1ccc(C(=O)C(=O)c2ccc(F)cc2)cc1	N=C1C=CC(C(=O)C(=O)c2ccc(F)cc2)=CC1	28.2	27.7	<1
Nc1ccc(C(=O)C(=O)c2ccc(F)cc2)cc1	N=C1C=CC(=C(O)C(=O)c2ccc(F)cc2)C=C1	23.4	23.8	<1